Calculated reaction enthalpies from bond strengths (gas phase, 298.15 K, bond dissociation enthalpies in kJ/mol, ±2 kJ/mol):

Cc1cocc1C#N + Br → N#Cc1cocc1Br + C; broken C-C in Cc1cocc1C#N 474.5, Br-H in Br 364.7; formed C-Br in N#Cc1cocc1Br 361.5, C-H in C 438.0; ΔH 839.2 - 799.5 = 39.7 kJ/mol